**Conformers, computed (isolated molecules, atoms numbered as in the SMILES, hydrogens last, ±0.1 kcal/mol)**

**CC(C)(C)CC(=O)OC(=O)CO**

conformer: shape | ΔE (kcal/mol)
1: C1-C2-C5-C6 62°; C2-C5-C6-O7 -89°; C5-C6-O8-C9 -176°; C6-O8-C9-O10 -132°; O8-C9-C11-O12 9°; hydrogen bond O12-H···O7 2.10 Å | 0.00
2: C1-C2-C5-C6 -179°; C2-C5-C6-O7 -3°; C5-C6-O8-C9 -175°; C6-O8-C9-O10 -172°; O8-C9-C11-O12 171°; hydrogen bond O12-H···O10 2.05 Å | 0.24
3: C1-C2-C5-C6 -56°; C2-C5-C6-O7 -79°; C5-C6-O8-C9 179°; C6-O8-C9-O10 126°; O8-C9-C11-O12 -2°; hydrogen bond O12-H···O7 2.11 Å | 0.34

**CC(C)(C)CC(=O)OC(=O)Cc1ccc(N)cc1**

1: C1-C2-C5-C6 59°; C2-C5-C6-O7 12°; C5-C6-O8-C9 -154°; C6-O8-C9-O10 -143°; O8-C9-C11-C12 36° | 0.00
2: C1-C2-C5-C6 -58°; C2-C5-C6-O7 -11°; C5-C6-O8-C9 153°; C6-O8-C9-O10 145°; O8-C9-C11-C12 -35° | 0.00
3: C1-C2-C5-C6 -171°; C2-C5-C6-O7 92°; C5-C6-O8-C9 -173°; C6-O8-C9-O10 58°; O8-C9-C11-C12 58° | 1.01
4: C1-C2-C5-C6 -176°; C2-C5-C6-O7 -79°; C5-C6-O8-C9 167°; C6-O8-C9-O10 137°; O8-C9-C11-C12 -39° | 1.04
5: C1-C2-C5-C6 -67°; C2-C5-C6-O7 17°; C5-C6-O8-C9 -42°; C6-O8-C9-O10 -26°; O8-C9-C11-C12 -78° | 1.79

**CC(C)(C)CC(=O)OC(=O)Cc1ccccc1**

1: C1-C2-C5-C6 -178°; C2-C5-C6-O7 -84°; C5-C6-O8-C9 -177°; C6-O8-C9-O10 -146°; O8-C9-C11-C12 52° | 0.00
2: C1-C2-C5-C6 -59°; C2-C5-C6-O7 -10°; C5-C6-O8-C9 157°; C6-O8-C9-O10 143°; O8-C9-C11-C12 -38° | 0.30
3: C1-C2-C5-C6 68°; C2-C5-C6-O7 -75°; C5-C6-O8-C9 172°; C6-O8-C9-O10 -51°; O8-C9-C11-C12 -60° | 0.93
4: C1-C2-C5-C6 64°; C2-C5-C6-O7 -82°; C5-C6-O8-C9 166°; C6-O8-C9-O10 138°; O8-C9-C11-C12 -38° | 1.13
5: C1-C2-C5-C6 -65°; C2-C5-C6-O7 -90°; C5-C6-O8-C9 166°; C6-O8-C9-O10 137°; O8-C9-C11-C12 -40° | 1.19

**CC(C)CC(=O)OC(=O)CBr**

1: C1-C2-C4-C5 168°; C2-C4-C5-O6 -14°; C4-C5-O7-C8 -166°; C5-O7-C8-O9 -146°; O7-C8-C10-Br11 47° | 0.00
2: C1-C2-C4-C5 170°; C2-C4-C5-O6 -17°; C4-C5-O7-C8 162°; C5-O7-C8-O9 145°; O7-C8-C10-Br11 -46° | 0.11
3: C1-C2-C4-C5 -179°; C2-C4-C5-O6 129°; C4-C5-O7-C8 -49°; C5-O7-C8-O9 -10°; O7-C8-C10-Br11 -75° | 0.67
4: C1-C2-C4-C5 66°; C2-C4-C5-O6 30°; C4-C5-O7-C8 -43°; C5-O7-C8-O9 -17°; O7-C8-C10-Br11 -78° | 0.96
5: C1-C2-C4-C5 -64°; C2-C4-C5-O6 -87°; C4-C5-O7-C8 169°; C5-O7-C8-O9 141°; O7-C8-C10-Br11 -47° | 1.59

**CC(C)CC(=O)OC(=O)CCCl**

1: C1-C2-C4-C5 168°; C2-C4-C5-O6 -9°; C4-C5-O7-C8 -153°; C5-O7-C8-O9 29°; O7-C8-C10-C11 -174° | 0.00
2: C1-C2-C4-C5 -169°; C2-C4-C5-O6 18°; C4-C5-O7-C8 -168°; C5-O7-C8-O9 -142°; O7-C8-C10-C11 143° | 0.07
3: C1-C2-C4-C5 70°; C2-C4-C5-O6 2°; C4-C5-O7-C8 -86°; C5-O7-C8-O9 2°; O7-C8-C10-C11 175° | 0.18
4: C1-C2-C4-C5 -66°; C2-C4-C5-O6 -29°; C4-C5-O7-C8 44°; C5-O7-C8-O9 10°; O7-C8-C10-C11 -178° | 0.28
5: C1-C2-C4-C5 69°; C2-C4-C5-O6 -63°; C4-C5-O7-C8 -55°; C5-O7-C8-O9 -10°; O7-C8-C10-C11 -139° | 0.77

**CC(C)CC(=O)OC(=O)CCl**

1: C1-C2-C4-C5 69°; C2-C4-C5-O6 14°; C4-C5-O7-C8 165°; C5-O7-C8-O9 141°; O7-C8-C10-Cl11 -38° | 0.00
2: C1-C2-C4-C5 170°; C2-C4-C5-O6 -15°; C4-C5-O7-C8 163°; C5-O7-C8-O9 140°; O7-C8-C10-Cl11 -39° | 0.08
3: C1-C2-C4-C5 66°; C2-C4-C5-O6 -98°; C4-C5-O7-C8 -170°; C5-O7-C8-O9 -137°; O7-C8-C10-Cl11 43° | 0.37
4: C1-C2-C4-C5 179°; C2-C4-C5-O6 -128°; C4-C5-O7-C8 49°; C5-O7-C8-O9 12°; O7-C8-C10-Cl11 67° | 1.09